A relaxed molecule: computed positions (Å); atoms in the order of the SMILES, hydrogens last

atom x y z
C1 4.063 0.372 -1.415
C2 2.881 -0.216 -1.240
C3 2.066 -0.078 0.003
C4 0.646 0.377 -0.249
O5 0.147 0.376 -1.351
C6 -0.127 0.843 0.970
C7 -1.622 0.753 0.751
C8 -2.089 -0.681 0.624
O9 -1.319 -1.611 0.789
Si10 -3.914 -1.098 0.197
H11 4.500 0.997 -0.646
H12 4.622 0.247 -2.330
H13 2.456 -0.823 -2.028
H14 2.542 0.601 0.715
H15 1.970 -1.042 0.516
H16 0.182 0.252 1.832
H17 0.173 1.876 1.165
H18 -1.915 1.282 -0.158
H19 -2.180 1.213 1.572
H20 -4.716 0.134 0.059
H21 -4.449 -1.925 1.292
H22 -3.915 -1.850 -1.068

SMILES: C=CCC(=O)CCC(=O)[SiH3]